**Calculated geometry (isolated molecules, Å, at the energy minimum)**

C=CCNC(=O)[C@@H](N)c1ccc([N+](=O)[O-])cc1, C11H13N3O3:

Rotational constants (GHz): 0.811, 0.258, 0.236

30
C11H13N3O3
C -2.7294 -0.6619 -0.5783
C -3.4708 0.3102 -0.0537
C -2.9978 1.3128 0.9606
N -1.6557 1.0757 1.4349
C -0.5924 1.7176 0.9087
O -0.6581 2.6305 0.1048
C 0.7700 1.1812 1.3682
N 0.6645 0.5002 2.6535
C 1.2596 0.2416 0.2869
C 1.7175 0.7815 -0.9173
C 2.1348 -0.0450 -1.9484
C 2.0909 -1.4184 -1.7552
N 2.5429 -2.3022 -2.8366
O 2.9302 -1.7794 -3.8711
O 2.5056 -3.5076 -2.6361
C 1.6367 -1.9844 -0.5768
C 1.2152 -1.1425 0.4460
H -1.6933 -0.8004 -0.2993
H -3.1416 -1.3387 -1.3116
H -4.5024 0.4270 -0.3653
H -3.0078 2.3105 0.5215
H -3.6801 1.3237 1.8119
H -1.4540 0.2964 2.0404
H 1.4274 2.0539 1.3829
H 0.4707 1.1744 3.3826
H 1.5462 0.0611 2.8860
H 1.7251 1.8544 -1.0477
H 2.4889 0.3526 -2.8860
H 1.6136 -3.0576 -0.4725
H 0.8436 -1.5671 1.3670

CS(=O)(=O)/C=C/C1CCCCCC1, C10H18O2S:

Rotational constants (GHz): 1.717, 0.285, 0.271

31
C10H18O2S
C -4.7125 -0.2048 0.2810
S -3.5376 -1.5192 0.1658
O -4.1171 -2.5455 -0.6507
O -3.0879 -1.8173 1.4946
C -2.2080 -0.8127 -0.7299
C -1.0389 -0.5901 -0.1326
C 0.1821 -0.0546 -0.8112
C 1.3497 -1.0405 -0.6331
C 2.1008 -0.9496 0.6972
C 3.2517 0.0544 0.6632
C 2.8444 1.5222 0.6010
C 1.8677 1.8967 -0.5131
C 0.4545 1.3612 -0.2762
H -4.9976 0.1094 -0.7192
H -4.2771 0.6127 0.8478
H -5.5710 -0.6211 0.8035
H -2.3958 -0.6427 -1.7822
H -0.9618 -0.8192 0.9266
H -0.0259 0.0185 -1.8817
H 0.9539 -2.0484 -0.7704
H 2.0651 -0.8857 -1.4439
H 2.5133 -1.9323 0.9297
H 1.4141 -0.7107 1.5145
H 3.8787 -0.0886 1.5456
H 3.8796 -0.1813 -0.2014
H 3.7490 2.1257 0.5015
H 2.3896 1.8072 1.5547
H 2.2455 1.5597 -1.4827
H 1.8193 2.9854 -0.5668
H -0.2811 2.0271 -0.7308
H 0.2535 1.3842 0.7991

CC(=O)N[C@@H]1C[C@H]2NOC[C@@H]2CO1, C8H14N2O3:

Rotational constants (GHz): 1.541, 0.476, 0.432

27
C8H14N2O3
C -3.4742 0.9474 1.5954
C -2.0082 1.2786 1.4710
O -1.5815 2.4108 1.6102
N -1.1851 0.2276 1.1840
C 0.2650 0.3723 1.3047
C 0.8434 1.1802 0.1369
C 0.7930 0.3157 -1.0962
N 1.4040 0.8306 -2.3080
O 1.5826 -0.3681 -3.1071
C 1.5896 -1.5350 -2.2471
C 1.5360 -0.9835 -0.8402
C 0.8316 -1.7299 0.2634
O 0.8215 -0.9163 1.4418
H -3.7137 -0.0548 1.2471
H -3.7618 1.0419 2.6411
H -4.0433 1.6766 1.0257
H -1.5383 -0.6983 1.3565
H 0.4900 0.8844 2.2393
H 1.8782 1.4324 0.3806
H 0.2733 2.1009 0.0403
H -0.2484 0.0850 -1.3407
H 2.3566 1.1134 -2.0755
H 2.4885 -2.1115 -2.4589
H 0.7083 -2.1364 -2.4830
H 2.5446 -0.7361 -0.4958
H 1.3378 -2.6450 0.5602
H -0.1893 -1.9830 -0.0457

CCOc1nnon1, C3H5N3O2:

Rotational constants (GHz): 7.875, 1.201, 1.056

13
C3H5N3O2
C 0.4574 -0.7796 2.0530
C 0.4022 0.1283 0.8551
O -0.3444 -0.5655 -0.1680
C -0.4769 0.1003 -1.2927
N -1.1541 -0.4645 -2.3537
N -1.1278 0.3775 -3.2833
O -0.4395 1.4969 -2.8501
N -0.0296 1.2924 -1.5605
H 1.0239 -0.2983 2.8477
H -0.5438 -0.9923 2.4199
H 0.9438 -1.7185 1.7993
H 1.3927 0.3547 0.4615
H -0.1041 1.0686 1.0716